**Tautomers (calculated, isolated molecules, 298.15 K, machine-learned potential, ±0.4 kcal/mol)**

tautomer A,tautomer B,ΔH (A to B) (kcal/mol),ΔG (A to B) (kcal/mol)
CSc1cccc(C(=O)CCO)c1,CSc1cccc(C(O)=CCO)c1,11.3,11.4
NC(=O)CCOC=O,N=C(O)CCOC=O,11.6,12.4
NC(=O)CCOC=O,NC(O)=CCOC=O,20.3,21.6
COC(=O)C(=S)CCCl,COC(=O)C(S)=CCCl,-4.5,-4.9